Calculated enthalpies of isomers (gas phase, 298.15 K):

C7H14FPS (±0.2 kcal/mol):

{"isomer": "CP(C)CS[C@H]1CC[C@@H]1F", "enthalpy_above_the_lowest_of_these_kcal_per_mol": 0.0}
{"isomer": "CP(C)CS[C@H]1CC[C@H]1F", "enthalpy_above_the_lowest_of_these_kcal_per_mol": 1.5}

C7H6ClN3O3 (±0.6 kcal/mol):

{"isomer": "CC(=O)Oc1cc(Cl)nc(C(N)=O)n1", "enthalpy_above_the_lowest_of_these_kcal_per_mol": 0.0}
{"isomer": "O=C(Nc1ccc(Cl)cc1)N[N+](=O)[O-]", "enthalpy_above_the_lowest_of_these_kcal_per_mol": 77.2}
{"isomer": "O=C(NCl)Nc1ccc([N+](=O)[O-])cc1", "enthalpy_above_the_lowest_of_these_kcal_per_mol": 87.6}

C12H11ClO2 (±0.7 kcal/mol):

{"isomer": "O=C(O)CC=C=CCc1ccc(Cl)cc1", "enthalpy_above_the_lowest_of_these_kcal_per_mol": 0.0}
{"isomer": "COC(=O)CC=C=Cc1ccc(Cl)cc1", "enthalpy_above_the_lowest_of_these_kcal_per_mol": 8.5}
{"isomer": "COC(=O)C=C=CCc1ccc(Cl)cc1", "enthalpy_above_the_lowest_of_these_kcal_per_mol": 9.9}

C10H6F4 (±0.6 kcal/mol):

{"isomer": "FCC#Cc1ccc(C(F)(F)F)cc1", "enthalpy_above_the_lowest_of_these_kcal_per_mol": 0.0}
{"isomer": "FC=C=Cc1ccc(C(F)(F)F)cc1", "enthalpy_above_the_lowest_of_these_kcal_per_mol": 0.6}
{"isomer": "FC#CCc1ccc(C(F)(F)F)cc1", "enthalpy_above_the_lowest_of_these_kcal_per_mol": 17.8}